Interaction energies, computed (gas phase, molecules kept rigid in the shapes that they have in contact, zero with the same shapes far apart, from a machine-learned potential, ±0.1 kcal/mol)

**CC#CCl and S, C···S**

distance (Å): interaction energy (kcal/mol)
3.38: -1.1
3.58: -2.2
3.78: -2.5
3.98: -2.3
4.18: -2.0
4.48: -1.5
4.78: -1.1
5.28: -0.7
5.78: -0.4
6.78: -0.2
7.78: -0.1
9.78: 0.0

**PCCl and CC, Cl···C**

3.59: -0.8
3.79: -1.6
3.99: -1.8
4.19: -1.7
4.39: -1.5
4.69: -1.1
4.99: -0.8
5.49: -0.5
5.99: -0.3
6.99: -0.1
7.99: -0.1
9.99: 0.0

**C=C[C@@H]1C=CC1 and S, C···S**

3.14: -1.5
3.34: -2.5
3.54: -2.8
3.74: -2.6
3.94: -2.4
4.24: -1.9
4.54: -1.4
5.04: -0.9
5.54: -0.5
6.54: -0.2
7.54: -0.1
9.54: 0.0

**COCC=S and c1ccccc1, S···C**

3.49: -2.5
3.69: -3.8
3.89: -4.1
4.09: -3.9
4.29: -3.5
4.59: -2.8
4.89: -2.2
5.39: -1.4
5.89: -0.9
6.89: -0.4
7.89: -0.2
9.89: -0.1

**CSSC and c1ccc2ccccc2c1, S···C**

3.17: -2.7
3.37: -4.9
3.57: -5.4
3.77: -5.1
3.97: -4.5
4.27: -3.5
4.57: -2.6
5.07: -1.6
5.57: -1.0
6.57: -0.4
7.57: -0.2
9.57: -0.1

**C=CC/C=C/Br and CF, Br···C**

3.91: -2.6
4.11: -3.2
4.31: -3.4
4.51: -3.3
4.71: -3.1
5.01: -2.7
5.31: -2.2
5.81: -1.6
6.31: -1.1
7.31: -0.5
8.31: -0.2
10.31: -0.1